Calculated conformers (gas phase, atoms numbered as in the SMILES, hydrogens last, from a machine-learned potential, ±0.1 kcal/mol):

ON[C@@H]1CCc2ccc(Cc3nnsn3)cc21:

conformer: shape | ΔE (kcal/mol)
1: H18-O1-N2-C3 -115°; O1-N2-C3-C4 -174°; C8-C9-C10-C11 -88°; C9-C10-C11-N12 -74° | 0.00
2: H18-O1-N2-C3 115°; O1-N2-C3-C4 51°; C8-C9-C10-C11 -88°; C9-C10-C11-N12 89° | 0.29
3: H18-O1-N2-C3 -119°; O1-N2-C3-C4 -176°; C8-C9-C10-C11 89°; C9-C10-C11-N12 83° | 0.30
4: H18-O1-N2-C3 -126°; O1-N2-C3-C4 -57°; C8-C9-C10-C11 -91°; C9-C10-C11-N12 82° | 0.35
5: H18-O1-N2-C3 -125°; O1-N2-C3-C4 -58°; C8-C9-C10-C11 88°; C9-C10-C11-N12 85° | 0.42

ON[C@@H]1CCc2csnc2C1:

1: H12-O1-N2-C3 127°; O1-N2-C3-C4 -75° | 0.00
2: H12-O1-N2-C3 -124°; O1-N2-C3-C4 -169° | 0.28
3: H12-O1-N2-C3 -124°; O1-N2-C3-C4 70° | 0.90
4: H12-O1-N2-C3 125°; O1-N2-C3-C4 176° | 0.90
5: H12-O1-N2-C3 124°; O1-N2-C3-C4 -178° | 1.05